# Calculated reaction thermochemistry (gas phase, 298.15 K, ±0.03 eV)

reaction: type, ΔH (eV)
CSc1ccc(C2CC2)s1 + O[N+](=O)[O-] = CSc1sc(C2CC2)cc1[N+](=O)[O-] + O: nitration of the aromatic ring with nitric acid, -1.186
CSc1ccc(C2CC2)s1 + ClCl = CSc1ccc(C2CC2Cl)s1 + Cl: chlorination of a saturated carbon, -1.214
CSc1ccc(C2CC2)s1 + [H][H] = CSc1ccc(C(C)C)s1: opening of the three-membered ring with hydrogen, -1.632
CSc1ccc(C2CC2)s1 + ClCl = CSc1ccc(C2(Cl)CC2)s1 + Cl: chlorination of a saturated carbon, -1.228
CSc1ccc(C2CC2)s1 + ClCl = CSc1cc(Cl)c(C2CC2)s1 + Cl: chlorination of the aromatic ring, -1.235
CSc1ccc(C2CC2)s1 + O[N+](=O)[O-] = CSc1cc([N+](=O)[O-])c(C2CC2)s1 + O: nitration of the aromatic ring with nitric acid, -1.259
CSc1ccc(C2CC2)s1 + [H][H] = CCCc1ccc(SC)s1: opening of the three-membered ring with hydrogen, -1.583
CSc1ccc(C2CC2)s1 + ClCl = CSc1sc(C2CC2)cc1Cl + Cl: chlorination of the aromatic ring, -1.229
CSc1ccc(N(C)C)s1 + ClCl = CSc1ccc(N(C)CCl)s1 + Cl: chlorination of a saturated carbon, -1.402
CSc1ccc(N(C)C)s1 + O[N+](=O)[O-] = CSc1cc([N+](=O)[O-])c(N(C)C)s1 + O: nitration of the aromatic ring with nitric acid, -1.173
CSc1ccc(N(C)C)s1 + OO = CN(C)c1ccc(S(C)=O)s1 + O: oxidation of the sulfur atom with hydrogen peroxide, -2.154
CSc1ccc(N(C)C)s1 + ClCl = CN(C)c1ccc(SCCl)s1 + Cl: chlorination of a saturated carbon, -1.193
CSc1ccc(N(C)C)s1 + ClCl = CSc1cc(Cl)c(N(C)C)s1 + Cl: chlorination of the aromatic ring, -1.158
CSc1ccc(N(C)C)s1 + O[N+](=O)[O-] = CSc1sc(N(C)C)cc1[N+](=O)[O-] + O: nitration of the aromatic ring with nitric acid, -1.208
CSc1ccc(N(C)C)s1 + ClCl = CSc1sc(N(C)C)cc1Cl + Cl: chlorination of the aromatic ring, -1.240
CSc1ccc(N)s1 + O[N+](=O)[O-] = CSc1cc([N+](=O)[O-])c(N)s1 + O: nitration of the aromatic ring with nitric acid, -1.500
CSc1ccc(N)s1 + O[N+](=O)[O-] = CSc1sc(N)cc1[N+](=O)[O-] + O: nitration of the aromatic ring with nitric acid, -1.187
CSc1ccc(N)s1 + ClCl = Nc1ccc(SCCl)s1 + Cl: chlorination of a saturated carbon, -1.189
CSc1ccc(N)s1 + ClCl = CSc1cc(Cl)c(N)s1 + Cl: chlorination of the aromatic ring, -1.264
CSc1ccc(N)s1 + OO = CS(=O)c1ccc(N)s1 + O: oxidation of the sulfur atom with hydrogen peroxide, -2.146
CSc1ccc(N)s1 + ClCl = CSc1sc(N)cc1Cl + Cl: chlorination of the aromatic ring, -1.228
CSc1ccc([N+](=O)[O-])s1 + ClCl = O=[N+]([O-])c1ccc(SCCl)s1 + Cl: chlorination of a saturated carbon, -1.148
CSc1ccc([N+](=O)[O-])s1 + O[N+](=O)[O-] = CSc1sc([N+](=O)[O-])cc1[N+](=O)[O-] + O: nitration of the aromatic ring with nitric acid, -1.045
CSc1ccc([N+](=O)[O-])s1 + 3 [H][H] = CSc1ccc(N)s1 + 2 O: reduction of the nitro group with hydrogen, -4.773
CSc1ccc([N+](=O)[O-])s1 + ClCl = CSc1cc(Cl)c([N+](=O)[O-])s1 + Cl: chlorination of the aromatic ring, -1.042
CSc1ccc([N+](=O)[O-])s1 + OO = CS(=O)c1ccc([N+](=O)[O-])s1 + O: oxidation of the sulfur atom with hydrogen peroxide, -2.080
CSc1ccc([N+](=O)[O-])s1 + ClCl = CSc1sc([N+](=O)[O-])cc1Cl + Cl: chlorination of the aromatic ring, -1.169
CSc1ccc([N+](=O)[O-])s1 + O[N+](=O)[O-] = CSc1cc([N+](=O)[O-])c([N+](=O)[O-])s1 + O: nitration of the aromatic ring with nitric acid, -0.775
Cc1ccc(C(=O)O)s1 + C = Cc1ccc(C)s1 + O=CO: exchange of groups with methane, 0.438
Cc1ccc(C(=O)O)s1 = Cc1cccs1 + O=C=O: loss of carbon dioxide, -0.170
Cc1ccc(C(=O)O)s1 + ClCl = Cc1cc(Cl)c(C(=O)O)s1 + Cl: chlorination of the aromatic ring, -1.101
Cc1ccc(C(=O)O)s1 + O[N+](=O)[O-] = Cc1cc([N+](=O)[O-])c(C(=O)O)s1 + O: nitration of the aromatic ring with nitric acid, -1.027
Cc1ccc(C(=O)O)s1 + CO = COC(=O)c1ccc(C)s1 + O: esterification with methanol, -0.218
Cc1ccc(C(=O)O)s1 + ClCl = O=C(O)c1ccc(CCl)s1 + Cl: chlorination of a saturated carbon, -1.109
Cc1ccc(C(=O)O)s1 + ClCl = Cc1sc(C(=O)O)cc1Cl + Cl: chlorination of the aromatic ring, -1.218
Cc1ccc(C(=O)O)s1 + CN = CNC(=O)c1ccc(C)s1 + O: condensation of the acid with methylamine, -0.257
Cc1ccc(C=O)s1 + [H][H] = Cc1ccc(CO)s1: hydrogenation of the C=O bond, -0.559
Cc1ccc(C=O)s1 + C = C=O + Cc1ccc(C)s1: exchange of groups with methane, 0.589
Cc1ccc(C=O)s1 + ClCl = Cc1cc(Cl)c(C=O)s1 + Cl: chlorination of the aromatic ring, -1.178
Cc1ccc(C=O)s1 + ClCl = O=Cc1ccc(CCl)s1 + Cl: chlorination of a saturated carbon, -1.101
Cc1ccc(C=O)s1 + C#N = Cc1ccc(C(O)C#N)s1: addition of hydrogen cyanide to the carbonyl group, -0.328
Cc1ccc(C=O)s1 + O = Cc1ccc(C(O)O)s1: hydration of the carbonyl group, -0.076
Cc1ccc(C=O)s1 + NO = Cc1ccc(C=NO)s1 + O: oxime formation, -0.523
Cc1ccc(C=O)s1 + ClCl = Cc1sc(C=O)cc1Cl + Cl: chlorination of the aromatic ring, -1.213
Cc1ccc(CN)s1 + O[N+](=O)[O-] = Cc1sc(CN)cc1[N+](=O)[O-] + O: nitration of the aromatic ring with nitric acid, -1.326
Cc1ccc(CN)s1 + ClCl = Cc1ccc(C(N)Cl)s1 + Cl: chlorination of a saturated carbon, -1.437
Cc1ccc(CN)s1 + ClCl = NCc1ccc(CCl)s1 + Cl: chlorination of a saturated carbon, -1.155
Cc1ccc(CN)s1 + O[N+](=O)[O-] = Cc1cc([N+](=O)[O-])c(CN)s1 + O: nitration of the aromatic ring with nitric acid, -1.327
Cc1ccc(CN)s1 + ClCl = Cc1cc(Cl)c(CN)s1 + Cl: chlorination of the aromatic ring, -1.259
Cc1ccc(CN)s1 + C = CN + Cc1ccc(C)s1: exchange of groups with methane, 0.181
Cc1ccc(CN)s1 + ClCl = Cc1sc(CN)cc1Cl + Cl: chlorination of the aromatic ring, -1.243
Cc1ccc(N(C)C)s1 + ClCl = Cc1sc(N(C)C)cc1Cl + Cl: chlorination of the aromatic ring, -1.271
Cc1ccc(N(C)C)s1 + ClCl = Cc1cc(Cl)c(N(C)C)s1 + Cl: chlorination of the aromatic ring, -1.192
Cc1ccc(N(C)C)s1 + ClCl = CN(C)c1ccc(CCl)s1 + Cl: chlorination of a saturated carbon, -1.195
Cc1ccc(N(C)C)s1 + O[N+](=O)[O-] = Cc1cc([N+](=O)[O-])c(N(C)C)s1 + O: nitration of the aromatic ring with nitric acid, -1.231
Cc1ccc(N(C)C)s1 + ClCl = Cc1ccc(N(C)CCl)s1 + Cl: chlorination of a saturated carbon, -1.426
Cc1ccc(N(C)C)s1 + O[N+](=O)[O-] = Cc1sc(N(C)C)cc1[N+](=O)[O-] + O: nitration of the aromatic ring with nitric acid, -1.341
Clc1ccc(Cl)s1 + O[N+](=O)[O-] = O=[N+]([O-])c1cc(Cl)sc1Cl + O: nitration of the aromatic ring with nitric acid, -1.024
Clc1ccc(Cl)s1 + ClCl = Clc1cc(Cl)c(Cl)s1 + Cl: chlorination of the aromatic ring, -1.145
FC(F)(F)c1ccc(Cl)s1 + C = Cc1ccc(Cl)s1 + FC(F)F: exchange of groups with methane, 0.105
FC(F)(F)c1ccc(Cl)s1 + O[N+](=O)[O-] = O=[N+]([O-])c1cc(C(F)(F)F)sc1Cl + O: nitration of the aromatic ring with nitric acid, -0.985
FC(F)(F)c1ccc(Cl)s1 + ClCl = FC(F)(F)c1cc(Cl)c(Cl)s1 + Cl: chlorination of the aromatic ring, -1.128
FC(F)(F)c1ccc(Cl)s1 + O[N+](=O)[O-] = O=[N+]([O-])c1cc(Cl)sc1C(F)(F)F + O: nitration of the aromatic ring with nitric acid, -0.942
FC(F)(F)c1ccc(Cl)s1 + ClCl = FC(F)(F)c1sc(Cl)cc1Cl + Cl: chlorination of the aromatic ring, -1.093
N#Cc1ccc(C#N)s1 + O[N+](=O)[O-] = N#Cc1cc([N+](=O)[O-])c(C#N)s1 + O: nitration of the aromatic ring with nitric acid, -0.905
N#Cc1ccc(C#N)s1 + C = C#N + Cc1ccc(C#N)s1: exchange of groups with methane, 0.176
N#Cc1ccc(C#N)s1 + ClCl = N#Cc1cc(Cl)c(C#N)s1 + Cl: chlorination of the aromatic ring, -1.095
N#Cc1ccc(C#N)s1 + O = N#Cc1ccc(C(N)=O)s1: addition of water to the C≡N bond, -0.896
N#Cc1ccc(C=O)s1 + O[N+](=O)[O-] = N#Cc1cc([N+](=O)[O-])c(C=O)s1 + O: nitration of the aromatic ring with nitric acid, -0.978
N#Cc1ccc(C=O)s1 + C = C#N + Cc1ccc(C=O)s1: exchange of groups with methane, 0.212
N#Cc1ccc(C=O)s1 + [H][H] = N#Cc1ccc(CO)s1: hydrogenation of the C=O bond, -0.655
N#Cc1ccc(C=O)s1 + ClCl = N#Cc1sc(C=O)cc1Cl + Cl: chlorination of the aromatic ring, -1.118
N#Cc1ccc(C=O)s1 + O[N+](=O)[O-] = N#Cc1sc(C=O)cc1[N+](=O)[O-] + O: nitration of the aromatic ring with nitric acid, -0.960
N#Cc1ccc(C=O)s1 + C = C=O + Cc1ccc(C#N)s1: exchange of groups with methane, 0.450
N#Cc1ccc(C=O)s1 + O = NC(=O)c1ccc(C=O)s1: addition of water to the C≡N bond, -0.873
N#Cc1ccc(C=O)s1 + CN = CN=Cc1ccc(C#N)s1 + O: imine formation with methylamine, -0.305